## Calculated electron affinities of radicals (isolated molecules, 298.15 K, from a machine-learned potential, ±0.02 eV)

radical,anion,electron affinity (eV)
C#CCC(O)[C](O)C(N)=O,C#CCC(O)[C-](O)C(N)=O,1.363
Cc1nn(CCCc2ccc3c(c2)[N]CC3)nc1C(C)(C)C,Cc1nn(CCCc2ccc3c(c2)[N-]CC3)nc1C(C)(C)C,1.516
CS(=O)(=O)[C]1CCN(CO)C(=O)C1,CS(=O)(=O)[C-]1CCN(CO)C(=O)C1,2.302
CS(=O)(=O)C1[CH]C(=O)N(CO)CC1,CS(=O)(=O)C1[CH-]C(=O)N(CO)CC1,2.605
[CH2]S(=O)(=O)C1CCN(CO)C(=O)C1,[CH2-]S(=O)(=O)C1CCN(CO)C(=O)C1,2.624
[S]c1cccc(Cc2ccccc2)n1,[S-]c1cccc(Cc2ccccc2)n1,2.687
CS(=O)(=O)C1CCN(C[O])C(=O)C1,CS(=O)(=O)C1CCN(C[O-])C(=O)C1,3.028
C#CCC(O)C([O])C(N)=O,C#CCC(O)C([O-])C(N)=O,3.241
[C]#CCC(O)C(O)C(N)=O,[C-]#CCC(O)C(O)C(N)=O,3.642
C#CCC(O)C(O)C([NH])=O,C#CCC(O)C(O)C([NH-])=O,3.652